**Reaction thermochemistry (calculated, isolated molecules, 298.15 K, machine-learned potential, ±0.04 eV)**

reaction: type | ΔH (eV)
c1cnc(OCc2ccnnn2)nc1 + C ⇌ COc1ncccn1 + Cc1ccnnn1: exchange of groups with methane | 0.163
c1cnc(OCc2ccnnn2)nc1 + O[N+](=O)[O-] ⇌ O=[N+]([O-])c1cnc(OCc2ccnnn2)nc1 + O: nitration of the aromatic ring with nitric acid | -1.126
c1cnc(OCc2ccnnn2)nc1 + ClCl ⇌ Clc1cc(COc2ncccn2)nnn1 + Cl: chlorination of the aromatic ring | -1.261
c1cnc(OCc2ccnnn2)nc1 + O[N+](=O)[O-] ⇌ O=[N+]([O-])c1ccnc(OCc2ccnnn2)n1 + O: nitration of the aromatic ring with nitric acid | -1.113
c1cnc(OCc2ccnnn2)nc1 + ClCl ⇌ ClC(Oc1ncccn1)c1ccnnn1 + Cl: chlorination of a saturated carbon | -1.212
c1cnc(OCc2ccnnn2)nc1 + ClCl ⇌ Clc1ccnc(OCc2ccnnn2)n1 + Cl: chlorination of the aromatic ring | -1.312